Distorted molecules: calculated positions (Å), displacements from the relaxed shape (Å), forces (eV/Å, ±0.009) and work on the way back, half of force times distance (eV); atoms in the order of the SMILES, hydrogens last

C=C/C=C(\C(C)=O)C(=O)CC(=O)O

23
positions, displacements, forces, work
C -3.390 -1.404 0.796 0.132 0.175 -0.099 -26.821 -6.505 0.918 2.385
C -2.274 -1.339 0.865 -0.048 -0.098 -0.057 23.331 3.505 3.062 0.819
C -1.571 -0.689 -0.256 -0.024 0.063 0.003 5.619 -0.142 4.007 0.066
C -0.206 -0.249 -0.243 0.048 0.131 0.119 -6.965 -1.683 -7.283 0.711
C 0.713 -0.523 0.702 0.003 -0.097 -0.078 -6.484 6.447 7.332 0.608
C 0.452 0.231 2.090 0.100 0.002 -0.001 -1.760 -0.843 0.857 0.089
O 1.717 -0.988 0.675 -0.072 -0.019 0.042 10.892 -6.217 -2.212 0.380
C 0.201 -0.004 -1.790 -0.037 -0.020 -0.069 10.707 2.046 11.272 0.607
O -0.499 0.010 -2.614 0.003 0.004 0.068 -10.202 -0.480 -10.817 0.384
C 1.674 0.449 -2.066 -0.007 0.010 -0.163 0.752 -1.348 8.722 0.720
C 2.230 1.745 -1.036 0.175 0.114 0.034 -10.333 -8.786 -1.243 1.426
O 1.435 2.020 -0.156 0.051 -0.098 0.039 1.844 1.812 -0.269 0.047
O 3.385 2.015 -1.294 0.124 -0.094 0.120 4.827 1.212 -1.529 -0.151
H -4.060 -1.947 1.794 -0.036 0.006 0.019 1.920 1.877 -2.620 0.054
H -4.147 -1.629 -0.085 -0.046 -0.140 -0.071 1.998 1.634 1.294 0.206
H -1.692 -1.453 1.877 -0.024 -0.100 0.035 -1.023 0.143 -2.061 0.031
H -2.176 -0.694 -1.054 -0.048 0.023 0.121 -1.441 0.603 -3.405 0.164
H 1.385 0.822 2.339 0.229 -0.096 0.001 -1.505 -0.216 -0.567 0.162
H -0.587 0.751 2.027 0.000 -0.021 -0.018 2.150 -0.230 0.563 0.003
H 0.391 -0.559 2.926 0.082 -0.030 0.053 -0.020 0.989 -1.238 0.048
H 2.339 -0.422 -1.745 -0.009 -0.046 -0.128 -0.631 1.114 -0.302 0.003
H 1.897 0.667 -2.971 0.057 -0.003 -0.018 0.835 1.429 -6.186 -0.077
H 3.301 2.819 -0.853 -0.137 -0.038 -0.023 2.309 3.640 1.706 0.247

Sum of the work: 8.934 eV. Energy above the relaxed shape: 8.778 eV

N#C/C=C\C(=O)O

10
positions, displacements, forces, work
N 2.784 0.208 1.623 0.138 -0.014 0.163 -9.403 3.302 -6.974 1.240
C 1.718 0.592 0.814 -0.094 0.060 0.096 8.915 -2.262 5.738 0.211
C 0.821 1.157 -0.267 -0.054 0.115 -0.034 5.202 0.491 3.346 0.169
C -0.250 0.479 -0.452 0.052 -0.006 0.091 -4.340 -1.662 -3.129 0.250
C -0.665 -0.878 0.227 0.127 -0.112 0.149 -9.661 16.989 -20.211 3.071
O -0.426 -1.535 0.963 -0.217 -0.120 0.060 7.600 -15.501 18.386 -0.657
O -2.150 -1.218 -0.527 -0.146 -0.124 -0.115 3.063 0.564 1.517 0.346
H 1.291 2.058 -0.721 0.114 0.102 0.003 -1.137 -0.829 0.036 0.107
H -0.890 0.830 -1.348 0.049 -0.122 -0.071 0.584 -1.092 1.905 -0.013
H -2.229 -1.977 0.072 0.035 -0.064 0.043 -0.823 0.000 -0.614 0.028

Sum of the work: 4.752 eV. Energy above the relaxed shape: 5.592 eV